# Geometry, computed (isolated molecules, Å, at the energy minimum)

30
C10H18OS
H -2.540 -2.084 2.406
C -1.003 1.609 -0.414
H -0.983 -2.273 1.562
H -2.071 1.771 -0.548
H -2.496 -2.030 0.624
S -1.781 -0.001 1.620
H 0.935 -2.895 0.029
H 1.754 0.858 -1.939
C 1.405 -0.912 -0.726
H 1.440 -2.861 -1.660
C 1.459 1.048 0.853
H 2.447 -0.993 -0.402
C -0.786 0.187 0.093
H 2.483 0.854 1.154
C 1.389 -0.162 -2.052
H -0.423 3.629 0.046
H -1.214 -0.520 -0.621
C 0.678 -0.157 0.409
H -1.046 2.752 1.419
C -1.956 -1.789 1.539
C -0.417 2.651 0.529
H 1.620 3.078 1.309
H -0.523 1.697 -1.389
H 0.688 -0.849 1.263
H 2.021 -0.672 -2.779
C 0.869 -2.328 -0.901
O -3.132 0.546 1.333
C 0.979 2.290 0.932
H 0.381 -0.121 -2.467
H -0.174 -2.325 -1.222
SMILES: CC(C)[C@H]1C=CCC[C@@H]1[S@](C)=O